# Enthalpies of homolysis, computed (gas phase, 298.15 K, some bonds left out, ±0.02 eV)

## COC(=O)C1COCNC1C#N

bond	radicals formed	enthalpy of homolysis (eV)
C-H	COC(=O)C1COCN[C]1C#N + [H] (hydrogen atom)	3.831
C-O	[CH3] (methyl radical) + N#CC1NCOCC1C([O])=O	3.920
C-C	CO[C]=O + N#CC1[CH]COCN1	4.159
C-H	COC(=O)[C]1COCNC1C#N + [H] (hydrogen atom)	4.190
C-H	COC(=O)C1[CH]OCNC1C#N + [H] (hydrogen atom)	4.196
C-H	COC(=O)C1CO[CH]NC1C#N + [H] (hydrogen atom)	4.311
C-H	[CH2]OC(=O)C1COCNC1C#N + [H] (hydrogen atom)	4.410
C-O	C[O] (methoxy radical) + N#CC1NCOCC1[C]=O	4.420
N-H	COC(=O)C1COC[N]C1C#N + [H] (hydrogen atom)	4.431

## N#CC1CC(B(O)O)N1

bond	radicals formed	enthalpy of homolysis (eV)
C-H	N#C[C]1CC(B(O)O)N1 + [H] (hydrogen atom)	3.710
C-H	N#CC1C[C](B(O)O)N1 + [H] (hydrogen atom)	3.741
N-H	N#CC1CC(B(O)O)[N]1 + [H] (hydrogen atom)	4.172
C-B	N#CC1C[CH]N1 + O[B]O	4.319
C-H	N#CC1[CH]C(B(O)O)N1 + [H] (hydrogen atom)	4.408
O-H	N#CC1CC(B([O])O)N1 + [H] (hydrogen atom)	4.906
C-C	[C]#N + OB(O)C1C[CH]N1	4.965
B-O	N#CC1CC([B]O)N1 + [OH] (hydroxyl radical)	6.559

## Cc1ccc(C2NC(=O)C2Br)cc1

bond	radicals formed	enthalpy of homolysis (eV)
C-Br	Cc1ccc(C2[CH]C(=O)N2)cc1 + [Br] (bromine atom)	2.993
C-H	Cc1ccc([C]2NC(=O)C2Br)cc1 + [H] (hydrogen atom)	3.740
C-H	[CH2]c1ccc(C2NC(=O)C2Br)cc1 + [H] (hydrogen atom)	3.884
C-H	Cc1ccc(C2NC(=O)[C]2Br)cc1 + [H] (hydrogen atom)	4.210
C-C	Cc1cc[c]cc1 + O=C1N[CH]C1Br	4.463
C-C	[CH3] (methyl radical) + O=C1NC(c2cc[c]cc2)C1Br	4.503
N-H	Cc1ccc(C2[N]C(=O)C2Br)cc1 + [H] (hydrogen atom)	4.737
C-H	Cc1[c]cc(C2NC(=O)C2Br)cc1 + [H] (hydrogen atom)	4.885
C-H	Cc1c[c]c(C2NC(=O)C2Br)cc1 + [H] (hydrogen atom)	4.901

## CC(=O)C1CCCO1

bond	radicals formed	enthalpy of homolysis (eV)
C-C	C[C]=O (acetyl radical) + [CH]1CCCO1	3.382
C-H	CC(=O)[C]1CCCO1 + [H] (hydrogen atom)	3.458
C-C	[CH3] (methyl radical) + O=[C]C1CCCO1	3.684
C-H	CC(=O)C1CC[CH]O1 + [H] (hydrogen atom)	4.079
C-H	[CH2]C(=O)C1CCCO1 + [H] (hydrogen atom)	4.141
C-H	CC(=O)C1[CH]CCO1 + [H] (hydrogen atom)	4.258
C-H	CC(=O)C1C[CH]CO1 + [H] (hydrogen atom)	4.264